Calculated conformers of COc1cnn(COC2CCCCCCC2)c1 (gas phase, atoms numbered as in the SMILES, hydrogens last, ±0.4 kJ/mol):

{"conformer": "1", "shape": "C1-O2-C3-C4 1°; N5-N6-C7-O8 -99°; N6-C7-O8-C9 69°; C7-O8-C9-C10 137°", "energy_above_the_lowest_kj_per_mol": 0.00}
{"conformer": "2", "shape": "C1-O2-C3-C4 -3°; N5-N6-C7-O8 108°; N6-C7-O8-C9 -65°; C7-O8-C9-C10 154°", "energy_above_the_lowest_kj_per_mol": 2.05}
{"conformer": "3", "shape": "C1-O2-C3-C4 1°; N5-N6-C7-O8 -110°; N6-C7-O8-C9 66°; C7-O8-C9-C10 -153°", "energy_above_the_lowest_kj_per_mol": 2.06}
{"conformer": "4", "shape": "C1-O2-C3-C4 -1°; N5-N6-C7-O8 109°; N6-C7-O8-C9 -65°; C7-O8-C9-C10 -71°", "energy_above_the_lowest_kj_per_mol": 3.92}
{"conformer": "5", "shape": "C1-O2-C3-C4 179°; N5-N6-C7-O8 -72°; N6-C7-O8-C9 -62°; C7-O8-C9-C10 -75°", "energy_above_the_lowest_kj_per_mol": 6.57}